**Reaction energies, computed (gas phase, 298.15 K, ±3 kJ/mol)**

reaction: reaction enthalpy (kJ/mol)
NS(=O)(=O)CC(=O)O + chlorine (ClCl) ⇌ NS(=O)(=O)C(Cl)C(=O)O + hydrogen chloride (Cl): -94.5
NS(=O)(=O)CC(F)(F)F + methane (C) ⇌ CC(F)(F)F + CS(N)(=O)=O: -26.1
NS(=O)(=O)CC(F)F + chlorine (ClCl) ⇌ NS(=O)(=O)C(Cl)C(F)F + hydrogen chloride (Cl): -96.8